Computed geometry of CCO/C(=N\O)c1cc(O)c([Si](C)(C)C)c(F)c1, C12H18FNO3Si (gas phase, Å, at the energy minimum):

36
C12H18FNO3Si
H 0.7593 1.0963 6.2077
C 1.8279 1.2594 1.8936
C -0.8368 -2.7805 -3.1835
H 4.6682 1.9667 2.4410
C 0.9987 0.6865 0.8127
C -1.0855 -0.1477 0.0192
C -3.3831 -1.4864 -2.1671
H -2.1740 -0.3484 -4.9324
H -3.4493 -2.1948 -1.3425
N 3.0935 1.3306 1.7001
F -2.3771 -0.4114 0.2990
H 2.5845 0.6660 -0.6321
H 0.2014 -2.6431 -3.4810
H -0.1762 0.4169 4.8694
H -1.3820 -3.2123 -4.0249
C 0.4344 1.2619 5.1814
H -0.1762 2.1622 5.1541
H 2.1968 -0.1255 -2.6821
H -0.7957 0.5915 2.0078
C 0.7516 -0.1177 -1.4380
C -1.6117 0.0535 -4.0873
H 2.2370 0.5087 4.2545
H -0.5976 0.2680 -4.4203
O 1.1312 1.6866 2.9601
O 1.2705 -0.3770 -2.6765
O 3.7586 1.9902 2.7444
H -3.9179 -1.9077 -3.0212
C 1.5455 0.4318 -0.4450
C 1.6362 1.4167 4.2846
H -2.0809 0.9928 -3.7911
C -0.3386 0.3964 1.0515
H -3.8938 -0.5732 -1.8649
C -0.6064 -0.4321 -1.2514
Si -1.6184 -1.1646 -2.6741
H 2.2722 2.2392 4.5980
H -0.8664 -3.4993 -2.3636

Rotational constants (GHz): 0.768, 0.183, 0.156